# Calculated conformers (gas phase, atoms numbered as in the SMILES, hydrogens last, ±0.1 kcal/mol)

## N#Cc1ccc(/C=N\OC(=O)CCO)cc1

conformer,shape,relative energy (kcal/mol)
1,C5-C6-C7-N8 -176°; C7-N8-O9-C10 -178°; N8-O9-C10-O11 -179°; O9-C10-C12-C13 -179°; C10-C12-C13-O14 -63°; hydrogen bond O14-H···O11 2.20 Å,0.00
2,C5-C6-C7-N8 -12°; C7-N8-O9-C10 -178°; N8-O9-C10-O11 2°; O9-C10-C12-C13 -174°; C10-C12-C13-O14 -63°; hydrogen bond O14-H···O11 2.19 Å,0.91
3,C5-C6-C7-N8 -27°; C7-N8-O9-C10 158°; N8-O9-C10-O11 -6°; O9-C10-C12-C13 106°; C10-C12-C13-O14 -65°,2.25
4,C5-C6-C7-N8 -4°; C7-N8-O9-C10 -178°; N8-O9-C10-O11 -179°; O9-C10-C12-C13 179°; C10-C12-C13-O14 -179°,2.37

## C=Cc1c([C@@](O)(F)OCC)[nH]c(Nc2ccccc2)c1CO

conformer,shape,relative energy (kcal/mol)
1,C1-C2-C3-C4 154°; C3-C4-C5-O6 73°; C4-C5-O6-H26 -165°; C4-C5-O8-C9 -55°; C5-O8-C9-C10 175°,0.00
2,C1-C2-C3-C4 164°; C3-C4-C5-O6 74°; C4-C5-O6-H26 -167°; C4-C5-O8-C9 -56°; C5-O8-C9-C10 178°,0.76
3,C1-C2-C3-C4 156°; C3-C4-C5-O6 -59°; C4-C5-O6-H26 40°; C4-C5-O8-C9 177°; C5-O8-C9-C10 175°,1.08
4,C1-C2-C3-C4 175°; C3-C4-C5-O6 52°; C4-C5-O6-H26 44°; C4-C5-O8-C9 177°; C5-O8-C9-C10 174°,2.33
5,C1-C2-C3-C4 -147°; C3-C4-C5-O6 -24°; C4-C5-O6-H26 172°; C4-C5-O8-C9 66°; C5-O8-C9-C10 106°; hydrogen bond N13-H···O22 2.19 Å,3.72

## C#C[C@@]12CCC[C@@H]1OCC[C@H](C(N)=O)CC2

conformer,shape,relative energy (kcal/mol)
1,C10-C11-C12-N13 158°; C11-C12-N13-H30 8°,0.00
2,C10-C11-C12-N13 -42°; C11-C12-N13-H30 -171°,1.29
3,C10-C11-C12-N13 -95°; C11-C12-N13-H30 -9°,4.34